Conformers, calculated (gas phase, atoms numbered as in the SMILES, hydrogens last, ±0.1 kcal/mol):

CC(C)[N@@]1C[C@H]1c1ccc(N)cc1

conformer,shape,energy above the lowest (kcal/mol)
1,C1-C2-N4-C5 -157°; C5-C6-C7-C8 172°; C9-C10-N11-H26 156°,0.00
2,C1-C2-N4-C5 -156°; C5-C6-C7-C8 177°; C9-C10-N11-H26 27°,0.02
3,C1-C2-N4-C5 -158°; C5-C6-C7-C8 170°; C9-C10-N11-H26 -27°,0.04
4,C1-C2-N4-C5 119°; C5-C6-C7-C8 -35°; C9-C10-N11-H26 -156°,4.57

CC(C)[N@@]1C[C@@H]1c1ccccc1

conformer,shape,energy above the lowest (kcal/mol)
1,C1-C2-N4-C5 -153°; C5-C6-C7-C8 127°,0.00
2,C1-C2-N4-C5 -40°; C5-C6-C7-C8 -54°,3.70
3,C1-C2-N4-C5 81°; C5-C6-C7-C8 -51°,3.87

C[C@@H]1CN1C#N

conformer,shape,energy above the lowest (kcal/mol)
1,differs in other angles,0.00
2,differs in other angles,0.34

C[C@@H]1C[N@@]1CC(=O)O

conformer,shape,energy above the lowest (kcal/mol)
1,C3-N4-C5-C6 168°; N4-C5-C6-O7 -164°; C5-C6-O8-H17 -2°; hydrogen bond O8-H···N4 1.95 Å,0.00
2,C3-N4-C5-C6 -102°; N4-C5-C6-O7 165°; C5-C6-O8-H17 3°; hydrogen bond O8-H···N4 1.95 Å,0.15
3,C3-N4-C5-C6 148°; N4-C5-C6-O7 -20°; C5-C6-O8-H17 177°,0.95

C[C@@H]1C[N@]1CC(=O)O

conformer,shape,energy above the lowest (kcal/mol)
1,C3-N4-C5-C6 111°; N4-C5-C6-O7 -168°; C5-C6-O8-H17 -2°; hydrogen bond O8-H···N4 1.91 Å,0.00
2,C3-N4-C5-C6 -172°; N4-C5-C6-O7 165°; C5-C6-O8-H17 2°; hydrogen bond O8-H···N4 1.93 Å,0.37
3,C3-N4-C5-C6 -152°; N4-C5-C6-O7 18°; C5-C6-O8-H17 -178°,1.62
4,C3-N4-C5-C6 83°; N4-C5-C6-O7 -19°; C5-C6-O8-H17 177°,2.33